Effects of one substituent (computed, gas phase, 298.15 K, from a machine-learned potential, ±2 kJ/mol)

Bond dissociation enthalpy

substituent	molecule	product	bond dissociation enthalpy (kJ/mol)
tert-butyl	CC(=O)Nc1cccc(C(C)(C)C)c1	CC(=O)Nc1[c]c(C(C)(C)C)ccc1 + [H]	467.2
isopropenyl	C=C(C)c1cccc(NC(C)=O)c1	C=C(C)c1[c]c(NC(C)=O)ccc1 + [H]	469.0
4-cyanophenyl	CC(=O)Nc1cccc(-c2ccc(C#N)cc2)c1	CC(=O)Nc1[c]c(-c2ccc(C#N)cc2)ccc1 + [H]	470.1
H	CC(=O)Nc1ccccc1 (acetamidobenzene)	CC(=O)Nc1[c]cccc1 + [H]	472.3
mercapto	CC(=O)Nc1cccc(S)c1	CC(=O)Nc1[c]c(S)ccc1 + [H]	472.8
ethyl	CCc1cccc(NC(C)=O)c1	CCc1[c]c(NC(C)=O)ccc1 + [H]	472.9
2-hydroxyethyl	CC(=O)Nc1cccc(CCO)c1	CC(=O)Nc1[c]c(CCO)ccc1 + [H]	473.3
benzyl	CC(=O)Nc1cccc(Cc2ccccc2)c1	CC(=O)Nc1[c]c(Cc2ccccc2)ccc1 + [H]	474.1
amino	CC(=O)Nc1cccc(N)c1	CC(=O)Nc1[c]c(N)ccc1 + [H]	475.8
2-oxopropyl	CC(=O)Cc1cccc(NC(C)=O)c1	CC(=O)Cc1[c]c(NC(C)=O)ccc1 + [H]	475.8
formyl	CC(=O)Nc1cccc(C=O)c1	CC(=O)Nc1[c]c(C=O)ccc1 + [H]	477.8
bromo	CC(=O)Nc1cccc(Br)c1	CC(=O)Nc1[c]c(Br)ccc1 + [H]	478.1
methoxycarbonyl	COC(=O)c1cccc(NC(C)=O)c1	COC(=O)c1[c]c(NC(C)=O)ccc1 + [H]	478.4
nitro	CC(=O)Nc1cccc([N+](=O)[O-])c1	CC(=O)Nc1[c]c([N+](=O)[O-])ccc1 + [H]	484.8

substituent	molecule	product	bond dissociation enthalpy (kJ/mol)
bromo	CN1CCC(Br)C1	CN1C[CH]C(Br)C1 + [H]	405.5
chloro	CN1CCC(Cl)C1	CN1C[CH]C(Cl)C1 + [H]	407.1
tert-butyl	CN1CCC(C(C)(C)C)C1	CN1C[CH]C(C(C)(C)C)C1 + [H]	408.0
carbamoyl	CN1CCC(C(N)=O)C1	CN1C[CH]C(C(N)=O)C1 + [H]	408.7
cyclopropyl	CN1CCC(C2CC2)C1	CN1C[CH]C(C2CC2)C1 + [H]	408.9
ethyl	CCC1CCN(C)C1	CCC1[CH]CN(C)C1 + [H]	409.2
vinyl	C=CC1CCN(C)C1	C=CC1[CH]CN(C)C1 + [H]	409.2
benzyl	CN1CCC(Cc2ccccc2)C1	CN1C[CH]C(Cc2ccccc2)C1 + [H]	409.5
isopropyl	CC(C)C1CCN(C)C1	CC(C)C1[CH]CN(C)C1 + [H]	409.6
carboxy	CN1CCC(C(=O)O)C1	CN1C[CH]C(C(=O)O)C1 + [H]	409.8
aminomethyl	CN1CCC(CN)C1	CN1C[CH]C(CN)C1 + [H]	409.9
acetyl	CC(=O)C1CCN(C)C1	CC(=O)C1[CH]CN(C)C1 + [H]	410.4
hydroxymethyl	CN1CCC(CO)C1	CN1C[CH]C(CO)C1 + [H]	411.7
hydroxy	CN1CCC(O)C1	CN1C[CH]C(O)C1 + [H]	412.3
amino	CN1CCC(N)C1	CN1C[CH]C(N)C1 + [H]	412.6
nitro	CN1CCC([N+](=O)[O-])C1	CN1C[CH]C([N+](=O)[O-])C1 + [H]	412.9
ethynyl	C#CC1CCN(C)C1	C#CC1[CH]CN(C)C1 + [H]	412.9
trifluoromethyl	CN1CCC(C(F)(F)F)C1	CN1C[CH]C(C(F)(F)F)C1 + [H]	414.5
acetoxy	CC(=O)OC1CCN(C)C1	CC(=O)OC1[CH]CN(C)C1 + [H]	415.1
methoxy	COC1CCN(C)C1	COC1[CH]CN(C)C1 + [H]	415.2

Deprotonation enthalpy

substituent	molecule	product	deprotonation enthalpy (kJ/mol)
nitro	CC(N)C(=O)NC[N+](=O)[O-]	CC(N)C(=O)N[CH-][N+](=O)[O-]	1444.1
formyl	CC(N)C(=O)NCC=O	CC(N)C(=O)N[CH-]C=O	1461.3
acetyl	CC(=O)CNC(=O)C(C)N	CC(=O)[CH-]NC(=O)C(C)N	1477.3
carboxy	CC(N)C(=O)NCC(=O)O	CC(N)C(=O)N[CH-]C(=O)O	1490.5
cyano	CC(N)C(=O)NCC#N	CC(N)C(=O)N[CH-]C#N	1500.7
methoxycarbonyl	COC(=O)CNC(=O)C(C)N	COC(=O)[CH-]NC(=O)C(C)N	1501.9
methylsulfonyl	CC(N)C(=O)NCS(C)(=O)=O	CC(N)C(=O)N[CH-]S(C)(=O)=O	1511.3
carbamoyl	CC(N)C(=O)NCC(N)=O	CC(N)C(=O)N[CH-]C(N)=O	1518.9